Relaxed molecules: computed positions (Å); atoms in the order of the SMILES, hydrogens last

CO[C@H]1C[C@@H]1CCl

16
CO[C@H]1C[C@@H]1CCl
C -1.953 1.047 0.750
O -0.674 0.908 1.343
C 0.293 0.629 0.390
C 1.480 -0.136 0.855
C 0.464 -0.789 -0.064
C 0.849 -1.069 -1.476
Cl -0.592 -1.071 -2.547
H -2.226 0.148 0.195
H -1.974 1.900 0.066
H -2.660 1.214 1.556
H 0.440 1.406 -0.355
H 2.446 0.122 0.451
H 1.471 -0.451 1.887
H -0.198 -1.507 0.401
H 1.316 -2.044 -1.591
H 1.519 -0.305 -1.862

Bonds of each atom but hydrogen, with their lengths:
C1: O2 1.417, H8 1.091, H9 1.094, H10 1.085
O2: C1 1.417, C3 1.386
C3: O2 1.386, C4 1.487, C5 1.499, H11 1.086
C4: C3 1.487, C5 1.518, H12 1.078, H13 1.079
C5: C3 1.499, C4 1.518, C6 1.490, H14 1.082
C6: C5 1.490, Cl7 1.795, H15 1.087, H16 1.087
Cl7: C6 1.795

COc1cc(S)on1

13
COc1cc(S)on1
C 0.525 -1.423 -2.042
O -0.129 -0.211 -1.659
C -0.088 0.056 -0.356
C -0.678 1.210 0.230
C -0.386 1.051 1.543
S -0.761 2.037 2.926
O 0.310 -0.078 1.752
N 0.503 -0.724 0.514
H 0.396 -1.497 -3.115
H 1.582 -1.379 -1.784
H 0.069 -2.273 -1.539
H -1.215 2.001 -0.256
H -0.127 1.231 3.785

Bonds of each atom but hydrogen, with their lengths:
C1: O2 1.429, H9 1.083, H10 1.089, H11 1.088
O2: C1 1.429, C3 1.331
C3: O2 1.331, C4 1.422, N8 1.309
C4: C3 1.422, C5 1.354, H12 1.072
C5: C4 1.354, S6 1.739, O7 1.343
S6: C5 1.739, H13 1.338
O7: C5 1.343, N8 1.410
N8: C3 1.309, O7 1.410

N#Cc1ccc(C/C(O)=C/C(N)=O)cc1

25
N#Cc1ccc(C/C(O)=C/C(N)=O)cc1
N 0.986 -3.284 -4.418
C 0.602 -2.806 -3.435
C 0.132 -2.210 -2.218
C -0.968 -1.351 -2.243
C -1.415 -0.775 -1.063
C -0.781 -1.044 0.149
C -1.249 -0.390 1.415
C -0.598 0.928 1.718
O -1.045 1.453 2.855
C 0.330 1.530 0.939
C 0.885 2.817 1.339
N 1.805 3.371 0.517
O 0.541 3.396 2.380
C 0.315 -1.906 0.161
C 0.774 -2.490 -1.011
H -1.463 -1.143 -3.181
H -2.267 -0.107 -1.083
H -1.070 -1.042 2.273
H -2.326 -0.215 1.381
H -0.560 2.313 2.962
H 0.653 1.057 0.026
H 2.196 4.259 0.770
H 2.090 2.924 -0.331
H 0.813 -2.121 1.096
H 1.621 -3.160 -0.999

Bonds of each atom but hydrogen, with their lengths:
N1: C2 1.159
C2: N1 1.159, C3 1.434
C3: C2 1.434, C4 1.396, C15 1.395
C4: C3 1.396, C5 1.387, H16 1.081
C5: C4 1.387, C6 1.394, H17 1.083
C6: C5 1.394, C7 1.500, C14 1.394
C7: C6 1.500, C8 1.501, H18 1.092, H19 1.092
C8: C7 1.501, O9 1.330, C10 1.353
O9: C8 1.330, H20 0.993
C10: C8 1.353, C11 1.458, H21 1.078
C11: C10 1.458, N12 1.352, O13 1.240
N12: C11 1.352, H22 1.003, H23 1.000
O13: C11 1.240
C14: C6 1.394, C15 1.388, H24 1.081
C15: C3 1.395, C14 1.388, H25 1.080

C8=C10 Z: O9 and C11 on the same side

C[S@](=O)[C@@](N)(O)CCF

19
C[S@](=O)[C@@](N)(O)CCF
C 0.832 -0.647 2.530
S 0.728 0.787 1.461
O -0.440 1.582 1.961
C -0.015 -0.061 -0.032
N 0.730 -1.235 -0.333
O -1.340 -0.335 0.332
C 0.058 0.969 -1.155
C -0.719 0.565 -2.384
F -0.073 -0.492 -3.034
H 1.086 -0.264 3.514
H -0.140 -1.137 2.557
H 1.615 -1.310 2.170
H 0.388 -2.014 0.213
H 0.654 -1.468 -1.313
H -1.600 0.391 0.933
H -0.369 1.902 -0.781
H 1.100 1.155 -1.417
H -0.775 1.388 -3.094
H -1.719 0.225 -2.125

Bonds of each atom but hydrogen, with their lengths:
C1: S2 1.792, H10 1.086, H11 1.089, H12 1.087
S2: C1 1.792, O3 1.499, C4 1.871
O3: S2 1.499
C4: S2 1.871, N5 1.423, O6 1.401, C7 1.526
N5: C4 1.423, H13 1.011, H14 1.010
O6: C4 1.401, H15 0.978
C7: C4 1.526, C8 1.509, H16 1.092, H17 1.090
C8: C7 1.509, F9 1.399, H18 1.088, H19 1.088
F9: C8 1.399